Calculated enthalpies of isomers of C11H9NO2 (gas phase, 298.15 K, from a machine-learned potential, ±0.03 eV)

isomer: relative enthalpy (eV)
C#Cc1cccc(C(=O)NCC=O)c1: 1.435
Nc1ccc(-c2cc(=O)cco2)cc1: 0.362
O=C(Oc1ccc[nH]1)c1ccccc1: 0.000